Conformers of O=C(C[N+](=O)[O-])OP(=O)(O)O, calculated (isolated molecules, atoms numbered as in the SMILES, hydrogens last, machine-learned potential, ±0.4 kJ/mol)

| conformer | shape | ΔE (kJ/mol) |
| --- | --- | --- |
| 1 | O1-C2-C3-N4 6°; C2-C3-N4-O5 -98°; O1-C2-O7-P8 11°; C2-O7-P8-O9 76°; O7-P8-O10-H14 -116°; hydrogen bond O11-H···O1 2.13 Å | 0.00 |
| 2 | O1-C2-C3-N4 2°; C2-C3-N4-O5 86°; O1-C2-O7-P8 6°; C2-O7-P8-O9 -169°; O7-P8-O10-H14 48°; hydrogen bond O10-H···O1 1.98 Å | 0.64 |
| 3 | O1-C2-C3-N4 -121°; C2-C3-N4-O5 28°; O1-C2-O7-P8 16°; C2-O7-P8-O9 -172°; O7-P8-O10-H14 45°; hydrogen bond O10-H···O1 1.97 Å | 1.54 |
| 4 | O1-C2-C3-N4 -135°; C2-C3-N4-O5 48°; O1-C2-O7-P8 -7°; C2-O7-P8-O9 -76°; O7-P8-O10-H14 -65°; hydrogen bond O11-H···O1 2.21 Å | 5.85 |
| 5 | O1-C2-C3-N4 -9°; C2-C3-N4-O5 -83°; O1-C2-O7-P8 -14°; C2-O7-P8-O9 -73°; O7-P8-O10-H14 -75°; hydrogen bond O11-H···O1 2.16 Å | 5.98 |